Computed reaction enthalpies from bond strengths (gas phase, 298.15 K, bond dissociation enthalpies in kcal/mol, machine-learned potential, ±0.5 kcal/mol)

C=CCC#CCBr + hydrogen chloride (Cl) → vinyl chloride (C=CCl) + CC#CCBr
Broken: C-C in C=CCC#CCBr 88.9, Cl-H in hydrogen chloride (Cl) 103.0
Formed: C-Cl in vinyl chloride (C=CCl) 94.6, C-H in CC#CCBr 90.8
ΔH = 191.9 - 185.4 = 6.5 kcal/mol

NC(=O)CC=CS + chloromethane (CCl) → CSC=CCC(N)=O + hydrogen chloride (Cl)
Broken: S-H in NC(=O)CC=CS 79.5, C-Cl in chloromethane (CCl) 83.6
Formed: S-C in CSC=CCC(N)=O 66.5, H-Cl in hydrogen chloride (Cl) 103.0
ΔH = 163.1 - 169.5 = -6.4 kcal/mol

O=C(O)c1ccoc1 + ammonia (N) → NC(=O)O + furan (c1ccoc1)
Broken: C-C in O=C(O)c1ccoc1 114.1, N-H in ammonia (N) 107.2
Formed: C-N in NC(=O)O 104.0, C-H in furan (c1ccoc1) 120.0
ΔH = 221.3 - 224.0 = -2.7 kcal/mol